Binding of pairs of molecules (calculated, isolated molecules, best geometry found, against the relaxed molecules far apart, from a machine-learned potential, ±0.004 eV):

pair	energy gained on contact (eV)	closest contact
COCSSC with acetylene, C#C	0.163	O···H 2.15 Å